Distorted molecules: computed positions (Å) and forces (kJ/mol/Å, ±0.9); atoms in the order of the SMILES, hydrogens last

# CC(C)CC[Si](C)(C)C

Energy above the relaxed shape: 36.2 kJ/mol

| atom | x (Å) | y (Å) | z (Å) | Fx (kJ/mol/Å) | Fy (kJ/mol/Å) | Fz (kJ/mol/Å) |
| --- | --- | --- | --- | --- | --- | --- |
| C1 | 0.654 | 3.398 | 0.675 | 174.0 | -0.3 | -222.8 |
| C2 | -0.245 | 2.386 | -0.024 | -124.9 | -42.3 | 180.3 |
| C3 | -0.446 | 2.707 | -1.475 | 132.0 | -35.1 | -66.2 |
| C4 | 0.250 | 0.934 | 0.252 | 2.6 | 88.5 | -116.2 |
| C5 | -0.661 | -0.160 | -0.270 | -46.4 | 7.9 | 51.5 |
| Si6 | -0.141 | -1.903 | 0.126 | 101.1 | 66.0 | 45.5 |
| C7 | -0.009 | -2.092 | 1.980 | 23.4 | -64.3 | 1.2 |
| C8 | -1.324 | -3.084 | -0.577 | -226.4 | -102.2 | 178.6 |
| C9 | 1.541 | -2.200 | -0.614 | 17.2 | -4.7 | -30.0 |
| H10 | 0.810 | 3.199 | 1.703 | -4.4 | -21.7 | 96.8 |
| H11 | 1.680 | 3.343 | 0.166 | -110.1 | 13.8 | 71.1 |
| H12 | 0.318 | 4.422 | 0.529 | -16.1 | 0.4 | 10.4 |
| H13 | -1.235 | 2.490 | 0.499 | 48.6 | -24.8 | -45.4 |
| H14 | -1.124 | 2.050 | -1.987 | -51.9 | -29.6 | 3.0 |
| H15 | 0.522 | 2.557 | -2.009 | -43.6 | 36.4 | 25.0 |
| H16 | -0.781 | 3.722 | -1.620 | -2.1 | 31.6 | -5.0 |
| H17 | 0.427 | 0.802 | 1.300 | 2.6 | 4.6 | 66.5 |
| H18 | 1.216 | 0.854 | -0.238 | 39.6 | -7.9 | -6.5 |
| H19 | -1.641 | 0.013 | 0.174 | -29.5 | -11.6 | 7.8 |
| H20 | -0.826 | -0.075 | -1.331 | 8.0 | 8.5 | -57.5 |
| H21 | 0.729 | -1.420 | 2.419 | 3.9 | -5.1 | -5.0 |
| H22 | 0.254 | -3.129 | 2.253 | 10.0 | 35.7 | -13.3 |
| H23 | -0.951 | -1.910 | 2.468 | -49.7 | 22.7 | 19.3 |
| H24 | -2.373 | -2.883 | -0.108 | 162.8 | -40.4 | -66.3 |
| H25 | -1.466 | -2.985 | -1.615 | -3.3 | 14.1 | -132.7 |
| H26 | -1.075 | -4.147 | -0.361 | -12.9 | 66.4 | -8.9 |
| H27 | 1.877 | -3.215 | -0.447 | -1.5 | -37.8 | 2.9 |
| H28 | 2.330 | -1.574 | -0.219 | 6.5 | 33.1 | 23.9 |
| H29 | 1.542 | -2.039 | -1.692 | -9.6 | -1.9 | -8.3 |

# OCCC#CCBr

Energy above the relaxed shape: 21.5 kJ/mol

| atom | x (Å) | y (Å) | z (Å) | Fx (kJ/mol/Å) | Fy (kJ/mol/Å) | Fz (kJ/mol/Å) |
| --- | --- | --- | --- | --- | --- | --- |
| O1 | 0.511 | -0.460 | 2.211 | -15.3 | -9.2 | 25.0 |
| C2 | -0.805 | -0.666 | 1.776 | -64.4 | -52.8 | 16.0 |
| C3 | -1.275 | 0.425 | 0.817 | 8.1 | -29.7 | 1.3 |
| C4 | -0.431 | 0.441 | -0.371 | 107.8 | 19.5 | -135.2 |
| C5 | 0.349 | 0.429 | -1.317 | -183.4 | 5.2 | 250.4 |
| C6 | 1.260 | 0.405 | -2.384 | -40.8 | -272.4 | -250.9 |
| Br7 | 2.847 | -0.714 | -2.006 | -14.9 | 18.6 | 9.0 |
| H8 | 1.059 | -0.481 | 1.435 | 48.5 | 0.7 | -39.7 |
| H9 | -0.962 | -1.672 | 1.315 | 27.1 | 63.3 | 20.5 |
| H10 | -1.423 | -0.630 | 2.676 | 1.6 | -1.2 | -9.0 |
| H11 | -1.267 | 1.377 | 1.328 | 26.7 | 32.9 | 7.8 |
| H12 | -2.307 | 0.253 | 0.550 | -33.3 | -20.7 | -19.4 |
| H13 | 0.804 | -0.123 | -3.318 | 73.2 | 100.2 | 157.4 |
| H14 | 1.631 | 1.334 | -2.672 | 59.3 | 145.7 | -33.1 |

# C=C(C)CC(=O)[C@@H](O)NC(C)=O

Energy above the relaxed shape: 64.9 kJ/mol

| atom | x (Å) | y (Å) | z (Å) | Fx (kJ/mol/Å) | Fy (kJ/mol/Å) | Fz (kJ/mol/Å) |
| --- | --- | --- | --- | --- | --- | --- |
| C1 | -0.987 | -2.430 | -1.741 | 71.3 | -59.9 | -221.0 |
| C2 | -0.128 | -2.483 | -0.731 | -278.6 | 160.7 | 118.4 |
| C3 | 1.221 | -2.959 | -0.793 | 197.9 | 16.0 | -62.5 |
| C4 | -0.641 | -1.953 | 0.645 | 222.6 | -75.8 | -76.0 |
| C5 | 0.058 | -0.674 | 1.038 | -391.4 | -10.7 | -435.5 |
| O6 | 0.928 | -0.568 | 1.781 | 408.8 | 22.2 | 384.3 |
| C7 | -0.388 | 0.539 | 0.202 | 51.3 | 103.1 | -58.4 |
| O8 | -1.748 | 0.636 | 0.232 | -159.5 | -95.5 | 61.7 |
| N9 | 0.224 | 1.733 | 0.728 | 204.4 | -105.7 | 253.3 |
| C10 | -0.026 | 2.949 | 0.225 | -56.9 | 14.9 | -49.2 |
| C11 | 0.730 | 4.100 | 0.819 | -92.6 | 41.7 | -94.7 |
| O12 | -0.840 | 3.096 | -0.691 | 30.8 | -0.3 | 20.9 |
| H13 | -0.645 | -2.739 | -2.775 | -42.8 | 22.3 | 125.0 |
| H14 | -2.004 | -2.089 | -1.689 | -10.7 | 17.6 | 31.2 |
| H15 | 1.515 | -3.201 | -1.825 | -8.2 | -1.9 | 38.7 |
| H16 | 1.916 | -2.187 | -0.419 | -9.8 | -32.7 | -7.2 |
| H17 | 1.341 | -3.826 | -0.168 | 19.8 | -43.3 | 26.9 |
| H18 | -1.670 | -1.826 | 0.643 | -177.4 | 31.4 | -19.1 |
| H19 | -0.370 | -2.701 | 1.353 | 14.3 | -51.1 | 86.1 |
| H20 | -0.059 | 0.421 | -0.843 | 17.8 | -18.0 | 17.9 |
| H21 | -2.043 | 1.412 | -0.242 | 30.4 | 42.9 | -34.3 |
| H22 | 0.856 | 1.578 | 1.590 | -138.1 | 47.9 | -204.0 |
| H23 | 0.043 | 4.946 | 0.879 | 18.1 | -5.6 | -9.8 |
| H24 | 1.098 | 3.893 | 1.781 | 58.4 | -32.5 | 115.7 |
| H25 | 1.540 | 4.347 | 0.147 | 20.4 | 12.9 | -8.2 |

# C#CC(=O)CC(=O)P(C)C

Energy above the relaxed shape: 39.0 kJ/mol

| atom | x (Å) | y (Å) | z (Å) | Fx (kJ/mol/Å) | Fy (kJ/mol/Å) | Fz (kJ/mol/Å) |
| --- | --- | --- | --- | --- | --- | --- |
| C1 | -2.883 | 0.053 | -2.111 | -386.1 | -60.7 | -15.1 |
| C2 | -1.738 | 0.234 | -2.092 | 665.1 | 97.6 | 46.4 |
| C3 | -0.238 | 0.457 | -2.003 | -176.7 | -30.3 | -70.5 |
| O4 | 0.229 | 1.513 | -2.360 | 18.3 | -22.0 | 29.6 |
| C5 | 0.567 | -0.739 | -1.545 | 24.9 | 43.0 | 112.4 |
| C6 | 0.227 | -1.097 | -0.054 | -91.2 | -72.6 | -25.6 |
| O7 | -0.696 | -1.874 | 0.200 | 120.2 | 100.3 | -40.5 |
| P8 | 1.329 | -0.411 | 1.253 | 42.6 | 10.6 | -93.1 |
| C9 | 0.227 | -0.594 | 2.650 | -127.2 | 203.8 | 33.7 |
| C10 | 1.218 | 1.398 | 0.819 | 222.1 | -103.6 | 11.3 |
| H11 | -3.901 | -0.098 | -2.170 | -126.6 | -19.6 | -2.4 |
| H12 | 0.294 | -1.620 | -2.099 | -12.3 | -22.1 | -40.4 |
| H13 | 1.631 | -0.490 | -1.663 | -32.0 | -15.3 | 6.4 |
| H14 | -0.741 | -0.050 | 2.484 | 71.6 | -47.4 | 0.3 |
| H15 | -0.020 | -1.605 | 2.835 | 0.3 | -104.6 | 22.5 |
| H16 | 0.677 | -0.117 | 3.524 | 9.0 | -30.6 | 2.1 |
| H17 | 0.240 | 1.742 | 0.787 | -170.4 | 68.4 | -11.8 |
| H18 | 1.778 | 1.892 | 1.618 | -13.9 | 15.4 | -11.8 |
| H19 | 1.754 | 1.589 | -0.129 | -37.6 | -10.0 | 46.4 |

# CCC/N=C/OC(F)(F)F

Energy above the relaxed shape: 371.2 kJ/mol

| atom | x (Å) | y (Å) | z (Å) | Fx (kJ/mol/Å) | Fy (kJ/mol/Å) | Fz (kJ/mol/Å) |
| --- | --- | --- | --- | --- | --- | --- |
| C1 | -2.750 | -0.981 | 0.846 | -472.4 | 336.2 | -647.7 |
| C2 | -1.645 | -0.075 | 0.303 | 244.0 | 23.8 | 672.3 |
| C3 | -0.343 | -0.883 | 0.133 | -274.1 | -84.0 | -534.5 |
| N4 | 0.720 | -0.056 | -0.425 | -378.1 | -40.9 | 44.5 |
| C5 | 1.711 | -0.199 | 0.230 | 550.0 | 279.1 | 49.0 |
| O6 | 2.821 | 0.706 | -0.124 | -77.7 | -185.7 | 286.8 |
| C7 | 2.708 | 1.745 | -0.934 | 658.8 | -873.8 | -457.6 |
| F8 | 1.865 | 2.553 | -0.812 | -512.2 | 511.6 | 71.4 |
| F9 | 2.610 | 1.013 | -2.310 | -62.5 | 208.7 | 192.1 |
| F10 | 3.957 | 2.184 | -1.030 | -35.1 | 147.0 | 19.3 |
| H11 | -3.036 | -1.541 | -0.166 | 21.6 | 34.8 | 216.6 |
| H12 | -3.852 | -0.331 | 1.014 | 327.0 | -176.2 | -4.9 |
| H13 | -2.584 | -1.656 | 1.569 | 88.4 | -189.3 | 259.2 |
| H14 | -1.356 | 0.646 | 1.321 | -70.0 | -120.7 | -279.4 |
| H15 | -1.833 | 0.546 | -0.506 | -66.0 | 85.6 | -133.7 |
| H16 | -0.530 | -1.484 | -0.881 | -12.5 | 24.5 | 216.8 |
| H17 | -0.215 | -1.600 | 0.925 | 78.8 | 9.8 | 52.5 |
| H18 | 2.015 | -0.808 | 1.080 | -7.7 | 9.2 | -22.7 |

# CC(=O)OCC(=O)CC1CCC1

Energy above the relaxed shape: 659.3 kJ/mol

| atom | x (Å) | y (Å) | z (Å) | Fx (kJ/mol/Å) | Fy (kJ/mol/Å) | Fz (kJ/mol/Å) |
| --- | --- | --- | --- | --- | --- | --- |
| C1 | 1.369 | 1.847 | -4.227 | 199.9 | -370.4 | -53.2 |
| C2 | 0.793 | 0.778 | -3.327 | -216.6 | -131.7 | -126.7 |
| O3 | -0.390 | 0.394 | -3.325 | 205.6 | 107.5 | 18.7 |
| O4 | 1.731 | 0.189 | -2.612 | 46.3 | -64.6 | 138.3 |
| C5 | 1.219 | -0.711 | -1.582 | -138.6 | 241.0 | -115.1 |
| C6 | 0.317 | 0.151 | -0.572 | -66.3 | -3670.3 | -98.7 |
| O7 | 0.429 | 1.132 | -0.529 | 206.8 | 3457.8 | 229.4 |
| C8 | -0.369 | -0.965 | 0.451 | -596.9 | 487.8 | -398.8 |
| C9 | -1.061 | -0.198 | 1.587 | 317.4 | -128.7 | -40.1 |
| C10 | -0.143 | 0.296 | 2.800 | 477.3 | 39.1 | -382.1 |
| C11 | -1.253 | -0.161 | 3.696 | 512.2 | 66.5 | 457.2 |
| C12 | -1.698 | -0.958 | 2.633 | -660.5 | -507.8 | 2.2 |
| H13 | 0.598 | 2.148 | -4.830 | -152.8 | 108.2 | -144.3 |
| H14 | 1.711 | 2.546 | -3.553 | 96.9 | 192.5 | 88.4 |
| H15 | 2.255 | 1.389 | -4.875 | -179.7 | 102.8 | 147.7 |
| H16 | 0.598 | -1.420 | -2.015 | -97.8 | -137.9 | -93.5 |
| H17 | 2.025 | -1.165 | -1.116 | 155.3 | -50.2 | 94.5 |
| H18 | -1.203 | -1.528 | -0.325 | 168.3 | 166.2 | 194.1 |
| H19 | 0.094 | -1.765 | 0.767 | 339.0 | -356.5 | 153.9 |
| H20 | -1.671 | 0.544 | 1.273 | -165.0 | 238.6 | -127.4 |
| H21 | 0.832 | -0.457 | 2.656 | -231.5 | 155.9 | 106.4 |
| H22 | 0.360 | 1.348 | 2.658 | -131.9 | -164.6 | 83.4 |
| H23 | -1.705 | 0.690 | 4.006 | -253.3 | 233.1 | 21.8 |
| H24 | -0.808 | -0.463 | 4.691 | -78.0 | -83.1 | -95.3 |
| H25 | -2.853 | -1.149 | 2.697 | 137.7 | 80.2 | -80.5 |
| H26 | -1.464 | -2.017 | 2.658 | 106.2 | -11.4 | 19.8 |

# Cc1ccc([C@@](N)(C#N)CC(F)F)cc1

Energy above the relaxed shape: 96.0 kJ/mol

| atom | x (Å) | y (Å) | z (Å) | Fx (kJ/mol/Å) | Fy (kJ/mol/Å) | Fz (kJ/mol/Å) |
| --- | --- | --- | --- | --- | --- | --- |
| C1 | -0.153 | -3.045 | -3.096 | -0.6 | 1.1 | 0.7 |
| C2 | -0.113 | -2.089 | -1.938 | -3.3 | 0.6 | -1.0 |
| C3 | -1.254 | -1.387 | -1.548 | 1.8 | -0.5 | 0.9 |
| C4 | -1.219 | -0.485 | -0.493 | -1.9 | 0.8 | -0.1 |
| C5 | -0.031 | -0.267 | 0.204 | -1.9 | 2.4 | 1.6 |
| C6 | -0.009 | 0.775 | 1.318 | 3.7 | -0.4 | 0.4 |
| N7 | -1.253 | 0.703 | 2.072 | -2.1 | 1.1 | 0.3 |
| C8 | 1.173 | 0.547 | 2.189 | 4.8 | -1.6 | 3.2 |
| N9 | 2.077 | 0.412 | 2.899 | -4.2 | -3.0 | -3.1 |
| C10 | 0.127 | 2.171 | 0.679 | 26.5 | -5.9 | 11.8 |
| C11 | 0.439 | 3.292 | 1.637 | 297.6 | -11.1 | 189.0 |
| F12 | -0.566 | 3.448 | 2.548 | 38.9 | -1.4 | -15.8 |
| F13 | 0.524 | 4.455 | 0.943 | 8.1 | -31.4 | 29.5 |
| C14 | 1.112 | -0.963 | -0.175 | 3.3 | -0.9 | -0.3 |
| C15 | 1.067 | -1.863 | -1.233 | 1.2 | -2.3 | -1.2 |
| H16 | 0.067 | -2.528 | -4.030 | 0.1 | -0.6 | 0.5 |
| H17 | 0.582 | -3.838 | -2.974 | 0.7 | -0.4 | -0.5 |
| H18 | -1.136 | -3.501 | -3.194 | 0.5 | 0.4 | 0.1 |
| H19 | -2.186 | -1.553 | -2.073 | -0.6 | 0.1 | -0.9 |
| H20 | -2.113 | 0.042 | -0.193 | 1.0 | -1.1 | -0.7 |
| H21 | -1.276 | 1.407 | 2.797 | 0.4 | -0.6 | 0.3 |
| H22 | -1.345 | -0.206 | 2.504 | 0.2 | -0.5 | 0.4 |
| H23 | 0.931 | 2.146 | -0.057 | -2.1 | 0.8 | 2.5 |
| H24 | -0.808 | 2.396 | 0.166 | -1.1 | 3.1 | 3.6 |
| H25 | 1.644 | 3.118 | 2.359 | -369.5 | 50.0 | -221.7 |
| H26 | 2.040 | -0.820 | 0.362 | -0.8 | 0.2 | 0.0 |
| H27 | 1.962 | -2.406 | -1.507 | -0.2 | 1.0 | 0.7 |

# CC(=O)C/C(O)=C/C(=O)CCl

Energy above the relaxed shape: 711.9 kJ/mol

| atom | x (Å) | y (Å) | z (Å) | Fx (kJ/mol/Å) | Fy (kJ/mol/Å) | Fz (kJ/mol/Å) |
| --- | --- | --- | --- | --- | --- | --- |
| C1 | 2.376 | -0.984 | -1.989 | 200.9 | -1181.6 | -625.3 |
| C2 | 2.082 | 0.043 | -1.213 | 1047.0 | -102.3 | 685.3 |
| O3 | 2.938 | 0.308 | -0.316 | -65.4 | -39.7 | -29.5 |
| C4 | 1.130 | 0.872 | -1.308 | -1230.6 | 664.4 | 21.3 |
| C5 | -0.140 | 0.302 | -0.557 | -270.4 | -486.8 | -128.0 |
| O6 | -0.663 | -0.934 | -1.191 | 16.7 | 299.5 | 327.6 |
| C7 | -0.809 | 0.738 | 0.617 | 616.6 | 321.7 | -130.1 |
| C8 | -1.590 | -0.055 | 1.348 | -501.9 | -19.2 | 32.0 |
| O9 | -2.286 | -1.020 | 0.801 | 197.6 | 30.9 | 112.6 |
| C10 | -2.122 | 0.549 | 2.772 | -436.6 | -423.9 | -314.1 |
| Cl11 | -2.018 | 2.191 | 3.295 | 64.8 | -35.6 | -14.4 |
| H12 | 3.227 | -1.854 | -1.715 | -104.5 | 336.7 | -18.1 |
| H13 | 2.353 | -1.032 | -3.135 | 28.1 | 136.9 | 133.8 |
| H14 | 1.700 | -1.917 | -2.018 | -73.5 | 165.3 | 74.9 |
| H15 | 1.160 | 1.857 | -0.754 | 81.7 | -79.8 | -141.4 |
| H16 | 0.691 | 0.777 | -2.304 | 4.2 | 125.7 | -36.0 |
| H17 | -1.586 | -1.391 | -0.383 | 162.6 | 232.5 | -34.7 |
| H18 | -0.247 | 1.593 | 1.197 | -127.3 | -146.1 | -127.0 |
| H19 | -3.421 | 0.241 | 2.520 | 363.2 | 115.5 | 91.9 |
| H20 | -1.877 | -0.317 | 3.384 | 26.9 | 85.8 | 119.2 |